# Bond dissociation enthalpies, computed (gas phase, 298.15 K, ±1.8 kJ/mol)

## O=C(CO)NCCc1ccccc1

| bond | radicals formed | bond dissociation enthalpy (kJ/mol) |
| --- | --- | --- |
| C-C | O=[C]NCCc1ccccc1 + [CH2]O | 361.9 |
| C-O | [CH2]C(=O)NCCc1ccccc1 + [OH] (hydroxyl radical) | 385.6 |
| C-N | O=[C]CO + [NH]CCc1ccccc1 | 420.3 |
| C-N | [NH]C(=O)CO + [CH2]Cc1ccccc1 | 414.3 |
| C-C | [CH2]NC(=O)CO + [CH2]c1ccccc1 (benzyl radical) | 306.0 |
| C-C | [CH2]CNC(=O)CO + [c]1ccccc1 (phenyl radical) | 438.5 |
| C-H | O=C([CH]O)NCCc1ccccc1 + [H] (hydrogen atom) | 355.4 |
| O-H | [O]CC(=O)NCCc1ccccc1 + [H] (hydrogen atom) | 443.0 |
| N-H | O=C(CO)[N]CCc1ccccc1 + [H] (hydrogen atom) | 456.7 |
| C-H | O=C(CO)N[CH]Cc1ccccc1 + [H] (hydrogen atom) | 393.2 |
| C-H | O=C(CO)NC[CH]c1ccccc1 + [H] (hydrogen atom) | 380.0 |
| C-H | O=C(CO)NCCc1[c]cccc1 + [H] (hydrogen atom) | 470.4 |
| C-H | O=C(CO)NCCc1c[c]ccc1 + [H] (hydrogen atom) | 471.2 |
| C-H | O=C(CO)NCCc1cc[c]cc1 + [H] (hydrogen atom) | 472.9 |

## O=C(CO)NCF

| bond | radicals formed | bond dissociation enthalpy (kJ/mol) |
| --- | --- | --- |
| C-C | O=[C]NCF + [CH2]O | 360.9 |
| C-O | [CH2]C(=O)NCF + [OH] (hydroxyl radical) | 382.6 |
| C-N | O=[C]CO + [NH]CF | 408.0 |
| C-N | [NH]C(=O)CO + [CH2]F | 424.5 |
| C-F | [CH2]NC(=O)CO + [F] (fluorine atom) | 456.7 |
| C-H | O=C([CH]O)NCF + [H] (hydrogen atom) | 353.1 |
| O-H | [O]CC(=O)NCF + [H] (hydrogen atom) | 441.8 |
| N-H | O=C(CO)[N]CF + [H] (hydrogen atom) | 460.9 |
| C-H | O=C(CO)N[CH]F + [H] (hydrogen atom) | 414.4 |

## O=C(CO)NCS

| bond | radicals formed | bond dissociation enthalpy (kJ/mol) |
| --- | --- | --- |
| C-C | O=[C]NCS + [CH2]O | 362.8 |
| C-O | [CH2]C(=O)NCS + [OH] (hydroxyl radical) | 382.0 |
| C-N | O=[C]CO + [NH]CS | 412.2 |
| C-N | [NH]C(=O)CO + [CH2]S | 380.7 |
| C-S | [CH2]NC(=O)CO + [SH] (sulfanyl radical) | 288.5 |
| C-H | O=C([CH]O)NCS + [H] (hydrogen atom) | 353.2 |
| O-H | [O]CC(=O)NCS + [H] (hydrogen atom) | 441.8 |
| N-H | O=C(CO)[N]CS + [H] (hydrogen atom) | 449.6 |
| C-H | O=C(CO)N[CH]S + [H] (hydrogen atom) | 386.9 |
| S-H | O=C(CO)NC[S] + [H] (hydrogen atom) | 370.1 |